Computed conformers (isolated molecules, atoms numbered as in the SMILES, hydrogens last, ±0.004 eV)

**C/N=C/NC(C)=O**

conformer: shape | relative energy (eV)
1: N2-C3-N4-C5 -180°; C3-N4-C5-C6 179° | 0.000
2: N2-C3-N4-C5 -179°; C3-N4-C5-C6 180° | 0.001
3: N2-C3-N4-C5 -180°; C3-N4-C5-C6 0° | 0.070
4: N2-C3-N4-C5 0°; C3-N4-C5-C6 -1° | 0.136

**C/N=C\NC(C)=O**

1: N2-C3-N4-C5 -180°; C3-N4-C5-C6 -178° | 0.000
2: N2-C3-N4-C5 -180°; C3-N4-C5-C6 0° | 0.013

**CC(=O)NCC(=O)[C@H](N)NC(=O)C1(F)CCCCC1**

1: C1-C2-N4-C5 179°; C2-N4-C5-C6 -178°; N4-C5-C6-O7 5°; C5-C6-C8-N9 -50°; C6-C8-N9-H27 -71°; C11 on C13 equatorial; F14 on C13 axial | 0.000
2: C1-C2-N4-C5 -178°; C2-N4-C5-C6 69°; N4-C5-C6-O7 -179°; C5-C6-C8-N9 -124°; C6-C8-N9-H27 -37°; C11 on C13 equatorial; F14 on C13 axial | 0.026
3: C1-C2-N4-C5 175°; C2-N4-C5-C6 -72°; N4-C5-C6-O7 161°; C5-C6-C8-N9 -55°; C6-C8-N9-H27 -71°; C11 on C13 equatorial; F14 on C13 axial | 0.222
4: C1-C2-N4-C5 -179°; C2-N4-C5-C6 175°; N4-C5-C6-O7 7°; C5-C6-C8-N9 -48°; C6-C8-N9-H27 -72°; C11 on C13 equatorial; F14 on C13 axial | 0.244
5: C1-C2-N4-C5 -176°; C2-N4-C5-C6 165°; N4-C5-C6-O7 -4°; C5-C6-C8-N9 157°; C6-C8-N9-H27 148° | 0.294

**CC(=O)C[C@@H]1C=C[C@H](C)C=C1**

1: C1-C2-C4-C5 -168°; C2-C4-C5-C6 -168° | 0.000
2: C1-C2-C4-C5 166°; C2-C4-C5-C6 -66° | 0.000
3: C1-C2-C4-C5 83°; C2-C4-C5-C6 51° | 0.070
4: C1-C2-C4-C5 82°; C2-C4-C5-C6 -171° | 0.071

**CC(=O)C[C@@H]1C=C[C@@H](C)C=C1**

1: C1-C2-C4-C5 -165°; C2-C4-C5-C6 -169° | 0.000
2: C1-C2-C4-C5 -63°; C2-C4-C5-C6 79° | 0.071
3: C1-C2-C4-C5 92°; C2-C4-C5-C6 58° | 0.078

**COC(=O)[C@]1(C)C[C@@](N)(OC)[C@H](CO)CS1**

1: C1-O2-C3-O4 5°; O2-C3-C5-C6 -113°; C7-C8-N9-H25 -176°; C7-C8-O10-C11 54°; C8-C12-C13-O14 -69°; C3 on C5 axial; C6 on C5 equatorial; N9 on C8 axial; O10 on C8 equatorial; C13 on C12 equatorial; hydrogen bond N9-H···O14 2.11 Å | 0.000
2: C1-O2-C3-O4 1°; O2-C3-C5-C6 72°; C7-C8-N9-H25 169°; C7-C8-O10-C11 -65°; C8-C12-C13-O14 73°; C3 on C5 equatorial; C6 on C5 axial; N9 on C8 equatorial; O10 on C8 axial; C13 on C12 axial; hydrogen bond O14-H···N9 2.05 Å | 0.062
3: C1-O2-C3-O4 2°; O2-C3-C5-C6 -62°; C7-C8-N9-H25 64°; C7-C8-O10-C11 -180°; C8-C12-C13-O14 174°; C3 on C5 equatorial; C6 on C5 axial; N9 on C8 equatorial; O10 on C8 axial; C13 on C12 axial | 0.107
4: C1-O2-C3-O4 0°; O2-C3-C5-C6 -145°; C7-C8-N9-H25 -54°; C7-C8-O10-C11 -60°; C8-C12-C13-O14 -70°; C3 on C5 axial; C6 on C5 equatorial; N9 on C8 axial; O10 on C8 equatorial; C13 on C12 equatorial; hydrogen bond N9-H···O14 2.14 Å | 0.121
5: C1-O2-C3-O4 1°; O2-C3-C5-C6 -59°; C7-C8-N9-H25 -44°; C7-C8-O10-C11 -65°; C8-C12-C13-O14 173°; C3 on C5 equatorial; C6 on C5 axial; N9 on C8 equatorial; O10 on C8 axial; C13 on C12 axial | 0.152